Reaction enthalpies from bond strengths, computed (isolated molecules, 298.15 K, bond dissociation enthalpies in kcal/mol, ±0.5 kcal/mol)

C=C(C)C(=O)C(=O)NC(C)=O + Cl (hydrogen chloride) → C=C(CCl)C(=O)C(=O)NC(C)=O + [H][H] (hydrogen); broken C-H in C=C(C)C(=O)C(=O)NC(C)=O 90.5, Cl-H in Cl (hydrogen chloride) 103.0; formed C-Cl in C=C(CCl)C(=O)C(=O)NC(C)=O 71.0, H-H in [H][H] (hydrogen) 104.1; ΔH 193.5 - 175.1 = 18.4 kcal/mol